Vibrations of O=C(O)N(CF)c1ccco1, C6H6FNO3, computed (isolated molecules, harmonic)

Frequencies (harmonic, cm-1): 41, 77, 86, 103, 110, 290, 344, 383, 446, 494, 551, 613, 621, 692, 738, 755, 790, 836, 887, 899, 914, 983, 1028, 1032, 1103, 1142, 1171, 1200, 1241, 1265, 1316, 1367, 1425, 1434, 1461, 1504, 1547, 1664, 1820, 3108, 3185, 3265, 3277, 3295, 3806
Zero-point energy: 77.6 kcal/mol
Entropy at 298.15 K (vibrations below 60 cm^-1 counted as 60): 413.7 J/(mol K)
Rotational constants (GHz): 1.780, 0.903, 0.688